Calculated conformers (gas phase, atoms numbered as in the SMILES, hydrogens last, ±0.4 kJ/mol):

**C#CCc1nccc(O)n1**

conformer: shape | ΔE (kJ/mol)
1: C2-C3-C4-N5 96°; C7-C8-O9-H16 -179° | 0.00
2: C2-C3-C4-N5 87°; C7-C8-O9-H16 0° | 20.60

**C#CCc1nccc(S(C)(=O)=O)n1**

1: C2-C3-C4-N5 -115°; C7-C8-S9-C10 138° | 0.00
2: C2-C3-C4-N5 130°; C7-C8-S9-C10 -138° | 0.25
3: C2-C3-C4-N5 85°; C7-C8-S9-C10 138° | 2.52

**C#Cc1ccnc(CN)n1**

1: N6-C7-C8-N9 151°; C7-C8-N9-H16 50° | 0.00
2: N6-C7-C8-N9 34°; C7-C8-N9-H16 66° | 0.47
3: N6-C7-C8-N9 -151°; C7-C8-N9-H16 -47° | 2.79
4: N6-C7-C8-N9 -33°; C7-C8-N9-H16 167° | 3.16

**C#Cc1nccc(-c2ccc(OC)cc2)n1**

1: C6-C7-C8-C9 162°; C10-C11-O12-C13 1° | 0.00
2: C6-C7-C8-C9 17°; C10-C11-O12-C13 1° | 0.55